Computed positions (Å), displacements from the relaxed shape (Å), forces (kcal/mol/Å, ±0.2) and work on the way back, half of force times distance (kcal/mol), distorted molecules. Atoms in the order of the SMILES, hydrogens last

CS(=O)(=O)/C=C/C=C\C=O

atom  x (Å)   y (Å)   z (Å)   dx (Å)  dy (Å)  dz (Å)  Fx (kcal/mol/Å)  Fy (kcal/mol/Å)  Fz (kcal/mol/Å)  work (kcal/mol)
C1    -2.383  2.004   -0.543  0.026   -0.010  0.047   -34.6            39.7             -14.1            1.0
S2    -0.976  1.968   0.529   0.069   0.043   0.004   -129.6           -168.6           47.3             8.0
O3    -0.474  3.234   0.590   0.045   -0.013  -0.092  46.3             113.0            25.7             0.9
O4    -1.500  1.091   1.639   -0.047  -0.068  -0.027  40.9             60.7             -36.9            2.5
C5    0.118   1.008   -0.296  -0.029  0.019   0.066   80.1             -49.3            -68.3            3.9
C6    0.540   -0.279  0.020   0.031   -0.056  -0.055  -83.4            67.6             48.2             4.5
C7    1.517   -1.031  -0.656  -0.023  -0.027  -0.069  -12.1            -23.6            52.4             1.4
C8    1.991   -2.200  -0.209  0.031   0.029   0.008   -0.4             -48.7            3.8              0.7
C9    1.452   -3.010  0.951   0.006   -0.020  0.019   -4.2             14.1             14.8             0.0
O10   1.857   -4.106  1.309   0.002   -0.007  0.109   -3.1             23.9             -19.6            1.2
H11   -2.807  1.021   -0.802  -0.013  0.008   -0.037  6.5              8.6              14.7             0.3
H12   -2.102  2.492   -1.490  -0.017  0.005   0.023   1.0              -2.1             7.5              -0.1
H13   -3.177  2.722   -0.058  -0.021  0.091   0.038   35.1             -36.5            -15.5            2.3
H14   0.562   1.522   -1.207  -0.031  0.040   0.010   -11.8            -12.7            27.4             -0.1
H15   -0.059  -0.599  0.923   -0.070  0.010   -0.031  25.3             -6.3             -22.3            0.6
H16   1.963   -0.552  -1.429  -0.035  -0.008  0.026   30.6             25.2             -58.2            1.4
H17   2.733   -2.740  -0.791  0.000   -0.010  -0.007  3.0              4.9              3.2              0.0
H18   0.650   -2.497  1.552   -0.020  0.021   0.001   10.2             -9.9             -10.3            0.2

Sum of the work: 28.7 kcal/mol. Energy above the relaxed shape: 28.6 kcal/mol

CN(C)[C@H]1C=C(c2ccc(Cl)cc2)C1

atom  x (Å)   y (Å)   z (Å)   dx (Å)  dy (Å)  dz (Å)  Fx (kcal/mol/Å)  Fy (kcal/mol/Å)  Fz (kcal/mol/Å)  work (kcal/mol)
C1    1.713   -1.540  3.015   0.102   0.035   0.059   -40.0            -180.7           -76.6            7.5
N2    1.505   -1.709  1.531   0.012   0.057   0.008   26.3             -44.6            -11.3            1.2
C3    1.699   -3.251  1.185   -0.052  -0.096  0.001   59.3             141.7            -92.5            8.4
C4    0.198   -1.270  1.059   0.029   0.118   -0.012  -0.4             -148.7           23.9             8.9
C5    -0.192  0.064   1.271   0.010   -0.008  0.083   -35.1            84.7             -62.3            3.1
C6    -0.386  0.259   -0.104  -0.015  0.030   0.034   -6.6             45.7             16.6             -1.0
C7    -0.794  1.451   -0.946  0.005   0.131   0.056   45.2             -134.4           -93.6            11.3
C8    -0.843  1.221   -2.491  0.013   0.084   -0.107  164.0            -389.4           338.4            33.4
C9    -1.226  2.044   -3.189  0.038   -0.121  0.037   -175.0           370.8            -327.7           31.8
C10   -1.687  3.375   -2.733  -0.074  -0.014  -0.058  44.3             -32.1            14.1             1.8
Cl11  -2.143  4.734   -3.828  -0.022  0.056   -0.115  10.6             -41.8            32.5             3.2
C12   -1.408  3.473   -1.380  0.155   -0.127  -0.080  -183.2           373.8            -166.0           31.3
C13   -1.031  2.687   -0.550  0.127   0.122   -0.077  64.3             -207.8           293.7            19.9
C14   -0.013  -1.161  -0.489  -0.040  0.034   -0.018  16.9             48.7             54.2             0.0
H15   0.923   -2.230  3.486   0.044   -0.053  -0.034  20.4             11.9             -1.0             -0.2
H16   2.652   -1.996  3.235   0.042   -0.135  -0.046  18.5             19.6             13.3             1.2
H17   1.363   -0.674  3.215   -0.097  -0.148  0.010   -20.1            146.2            45.5             9.6
H18   1.000   -3.848  1.542   -0.044  -0.009  -0.138  -81.3            -59.4            39.9             0.7
H19   1.770   -3.294  0.003   0.103   0.003   -0.105  -2.7             -3.9             58.7             3.2
H20   2.635   -3.416  1.629   -0.125  0.007   0.140   29.6             -17.9            5.1              1.6
H21   -0.478  -2.155  1.398   0.119   -0.089  -0.087  -1.4             36.6             1.6              1.8
H22   -0.347  0.779   2.077   -0.023  0.051   0.038   6.1              -13.0            2.1              0.4
H23   -0.537  0.073   -2.806  0.042   -0.107  -0.001  -17.2            73.5             13.9             4.3
H24   -1.335  2.037   -4.286  -0.026  0.014   0.010   6.3              -19.1            8.8              0.2
H25   -1.959  4.691   -0.895  -0.118  0.130   0.000   44.6             -78.2            -31.1            7.7
H26   -1.134  2.562   0.656   -0.015  -0.160  0.060   7.4              44.1             -62.2            5.4
H27   0.885   -1.321  -0.983  -0.094  -0.031  0.011   41.2             3.6              -24.5            2.1
H28   -0.743  -1.728  -0.946  -0.010  0.079   0.011   -41.9            -30.1            -13.6            1.1

Sum of the work: 199.9 kcal/mol. Energy above the relaxed shape: 196.0 kcal/mol

C#CC(=C)/C=C\[N+](=O)[O-]

atom  x (Å)   y (Å)   z (Å)   dx (Å)  dy (Å)  dz (Å)  Fx (kcal/mol/Å)  Fy (kcal/mol/Å)  Fz (kcal/mol/Å)  work (kcal/mol)
C1    -2.312  0.058   -1.171  -0.113  0.044   -0.082  298.7            -59.7            43.3             20.0
C2    -1.067  -0.190  -0.902  -0.052  -0.007  0.068   -116.9           22.4             -24.6            -2.1
C3    0.367   -0.512  -0.730  -0.010  -0.047  0.069   -38.1            -14.5            -178.9           5.6
C4    1.113   -0.860  -1.917  -0.005  0.038   -0.081  -6.9             7.6              106.5            4.2
C5    1.079   -0.435  0.401   0.082   -0.064  -0.126  -62.6            105.1            155.3            15.7
C6    0.689   0.335   1.550   0.082   0.036   -0.060  -41.1            -32.1            -91.9            -0.5
N7    -0.541  1.138   1.667   -0.001  -0.055  0.011   -80.8            112.9            -52.3            3.4
O8    -1.458  1.083   2.560   -0.159  0.041   -0.045  81.0             -26.5            -42.8            6.0
O9    -0.704  2.163   0.725   -0.057  0.120   -0.062  35.0             -100.3           74.5             9.3
H10   -3.247  0.229   -1.196  -0.009  0.022   -0.004  -141.9           27.1             -7.3             -1.0
H11   2.164   -1.104  -1.696  0.005   0.047   0.002   -12.3            2.4              -13.0            0.0
H12   0.722   -0.945  -2.877  0.030   0.043   -0.054  -15.9            -0.1             -30.2            -0.6
H13   1.966   -0.878  0.557   0.070   0.084   -0.094  67.9             -38.4            1.8              -0.7
H14   1.088   0.171   2.465   -0.005  -0.050  -0.104  33.8             -5.8             59.6             3.0

Sum of the work: 62.4 kcal/mol. Energy above the relaxed shape: 66.2 kcal/mol

CP(C)C/C(F)=N\O

atom  x (Å)   y (Å)   z (Å)   dx (Å)  dy (Å)  dz (Å)  Fx (kcal/mol/Å)  Fy (kcal/mol/Å)  Fz (kcal/mol/Å)  work (kcal/mol)
C1    -0.283  0.460   1.563   0.190   -0.193  0.015   -245.3           241.6            -43.3            46.9
P2    -0.605  1.360   -0.158  -0.002  0.019   -0.012  -47.3            -78.4            31.4             0.9
C3    1.030   1.638   -0.470  -0.130  -0.126  -0.041  186.3            47.8             8.4              15.3
C4    -0.800  -0.306  -1.104  -0.039  -0.078  0.038   244.4            157.9            -145.4           13.7
C5    0.321   -1.183  -0.818  0.059   0.076   0.056   60.8             42.2             -54.2            -1.9
F6    1.573   -0.907  -1.441  0.156   0.185   0.084   -55.5            -11.9            23.5             4.4
N7    0.319   -2.195  -0.120  0.088   0.073   -0.014  53.6             -49.3            17.6             -0.4
O8    -0.915  -2.406  0.325   0.108   -0.048  -0.203  -74.2            -7.3             28.2             6.7
H9    -0.121  1.452   2.035   0.126   -0.022  -0.192  9.2              -26.3            17.7             0.8
H10   -1.371  0.189   1.775   0.056   -0.028  -0.068  38.4             -2.2             7.8              -0.8
H11   0.333   -0.195  1.626   0.029   -0.089  -0.008  173.2            -176.5           13.1             -10.3
H12   1.347   1.997   -1.519  0.029   -0.012  -0.041  -16.0            -19.2            32.3             0.8
H13   1.396   2.539   0.177   0.007   -0.112  0.016   -24.7            -23.5            -22.7            -1.0
H14   1.967   0.890   -0.043  0.125   -0.074  0.102   -68.7            32.9             -34.4            7.3
H15   -0.609  -0.022  -2.275  0.106   -0.074  -0.081  -31.5            -18.4            60.9             3.5
H16   -1.552  -0.695  -0.798  0.194   -0.055  0.135   -220.9           -106.7           62.1             14.3
H17   -0.962  -3.159  0.915   -0.034  0.012   -0.113  18.1             -2.7             -2.9             0.2

Sum of the work: 100.2 kcal/mol. Energy above the relaxed shape: 94.8 kcal/mol